# Reaction energies, computed (isolated molecules, 298.15 K, from a machine-learned potential, ±0.5 kcal/mol)

| reaction | type | ΔH (kcal/mol) | ΔG (kcal/mol) |
| --- | --- | --- | --- |
| CC#CCl + ClCl → ClC#CCCl + Cl | chlorination of a saturated carbon | -23.4 | -23.9 |
| CC#CF + ClCl → FC#CCCl + Cl | chlorination of a saturated carbon | -23.6 | -24.0 |
| CC#CN(C)C + C → C#CN(C)C + CC | exchange of groups with methane | 5.6 | 5.8 |
| CC#COC + C → C#COC + CC | exchange of groups with methane | 5.4 | 5.7 |
| CC#COc1ccccc1 + [H][H] → CC=COc1ccccc1 | hydrogenation of the C#C bond to C=C | -50.2 | -40.6 |
| CC#CSC + ClCl → CSC#CCCl + Cl | chlorination of a saturated carbon | -23.7 | -23.1 |